## Deprotonation enthalpies of CS(=O)CCO[N+](=O)[O-], computed (gas phase, 298.15 K, from a machine-learned potential, ±0.5 kcal/mol)

| ion formed | atom | deprotonation enthalpy (kcal/mol) |
| --- | --- | --- |
| [CH2-]S(=O)CCO[N+](=O)[O-] | C | 364.1 |